Isomers, calculated (gas phase, 298.15 K):

C17H30N3O2P (±0.3 kcal/mol)

isomer	ΔH relative to the lowest isomer listed (kcal/mol)
CP(C)[C@H](CO)c1n[nH]nc1CO[C@H]1CC[C@H]2CCCC[C@H]2C1	3.7
CP(C)[C@H](CO)c1n[nH]nc1CO[C@@H]1CC[C@@H]2CCCC[C@H]2C1	0.0
CP(C)[C@H](CO)c1n[nH]nc1CO[C@H]1CC[C@H]2CCCC[C@@H]2C1	4.2
CP(C)[C@H](CO)c1n[nH]nc1CO[C@@H]1CC[C@H]2CCCC[C@H]2C1	3.4

C6H4N2S (±0.4 kcal/mol)

isomer	ΔH relative to the lowest isomer listed (kcal/mol)
c1ccc2snnc2c1	13.1
c1cc2ccsc2nn1	22.6
C#Cc1ncc(S)cn1	47.4
c1ncc2ccsc2n1	0.0
c1cnc2sccc2n1	3.6
C#Cc1ccnc(S)n1	41.9
C=Cc1csc(C#N)n1	21.6
c1cnc2sncc2c1	1.8
C#Cc1nnc(C=C)s1	67.8
C=Cc1nc(C#N)cs1	19.1
C#Cc1cnc(S)nc1	40.9
C#Cc1ccc(S)nn1	65.1

C18H25NO2S (±0.3 kcal/mol)

isomer	ΔH relative to the lowest isomer listed (kcal/mol)
CCO[C@H](Cc1cc2ccccc2[nH]1)[C@H]1SCC[C@H]1[C@H](C)O	1.9
CCO[C@H](Cc1cc2ccccc2[nH]1)[C@H]1SCC[C@H]1[C@@H](C)O	2.3
CCO[C@H](Cc1cc2ccccc2[nH]1)[C@H]1SCC[C@@H]1[C@@H](C)O	0.0
CCO[C@H](Cc1cc2ccccc2[nH]1)[C@@H]1SCC[C@H]1[C@@H](C)O	2.5

C16H21NO2 (±0.8 kcal/mol)

isomer	ΔH relative to the lowest isomer listed (kcal/mol)
CC[C@H]1C[C@H]2CC[C@@H](C(=O)Oc3ccccn3)[C@H]2C1	0.0
C=C[C@H]1CC[C@H](C(C)C)[C@@H](C(=O)c2ccccn2)O1	33.0
O[C@H]([C@@H]1CCCCCOC1)n1ccc2ccccc21	22.6
C=C[C@]12Cc3nc(CO)ccc3[C@H]1CC[C@H](OC)C2	28.1

C9H18ClNO (±0.2 kcal/mol)

isomer	ΔH relative to the lowest isomer listed (kcal/mol)
CO/C(CCCl)=N/CC(C)(C)C	0.0
CO/C(CCCl)=N\CC(C)(C)C	3.3

C14H25N (±0.2 kcal/mol)

isomer	ΔH relative to the lowest isomer listed (kcal/mol)
C1CC[C@H]2NCC[C@@H]3CCCC[C@@]32CC1	3.2
C1CC[C@H]2NCC[C@H]3CCCC[C@]32CC1	2.3
C1CC[C@H]2NCC[C@H]3CCCC[C@@]32CC1	0.0
C1CC[C@H]2NCC[C@@H]3CCCC[C@]32CC1	8.0

C11H13NO2S (±0.2 kcal/mol)

isomer	ΔH relative to the lowest isomer listed (kcal/mol)
C[S@](=O)[C@H](C=O)/C=C\c1ccc(N)cc1	1.5
C[S@](=O)[C@H](C=O)/C=C/c1ccc(N)cc1	0.0
C[S@](=O)[C@@H](C=O)/C=C/c1ccc(N)cc1	0.5
C[S@](=O)[C@@H](C=O)/C=C\c1ccc(N)cc1	2.1

C6H7F2NO2 (±0.2 kcal/mol)

isomer	ΔH relative to the lowest isomer listed (kcal/mol)
CC(=O)CC(=O)/N=C/C(F)F	0.0
CC(=O)CC(=O)/N=C\C(F)F	1.6